Fish of single atoms of C, C15, calculated

Start (Å):
C (3.75, -0.02, -0.05); C (2.62, 0.58, 0.09); C (1.36, 1.17, 0.07); C (0.22, 1.75, 0.09); C (-0.80, 1.10, 0.05); C (-1.80, 0.27, 0.00); C (-2.76, -0.50, 0.01); C (-3.70, -1.33, 0.00); C (-3.55, -0.06, -0.01); C (-3.74, 1.32, -0.04); C (-2.80, 0.58, 0.11); C (-0.86, -1.14, -0.05); C (0.29, -1.74, -0.10); C (1.40, -1.22, 0.05); C (2.48, -0.56, -0.07)

Relaxed: C15
Energy released: 1192 kcal/mol, ±2%


Heart of single atoms of Mg and O, Mg10O10

Start (Å):
Mg (-0.02, 1.91, 0.02); O (0.85, 3.82, -0.10); Mg (2.56, 4.75, -0.10); Mg (4.51, 4.61, -0.04); Mg (6.15, 3.35, 0.02); Mg (6.44, 1.59, -0.03); O (5.83, -0.29, -0.03); O (4.59, -1.95, 0.13); O (3.25, -3.25, 0.04); Mg (1.63, -4.56, 0.00); O (0.35, -6.00, 0.07); Mg (-1.66, -4.61, -0.03); O (-3.32, -3.27, 0.10); Mg (-4.72, -1.99, 0.01); O (-5.87, -0.22, 0.03); O (-6.51, 1.48, -0.08); Mg (-5.94, 3.37, 0.01); O (-4.38, 4.62, -0.08); Mg (-2.67, 4.71, -0.04); O (-0.83, 3.86, 0.02)

Relaxed: Mg10O10
Energy released: 2694 kJ/mol, ±2%

Heated to 2200 K, 1.5 ps at each temperature: Mg7O9 and Mg3O


Stick-man of single atoms of H and N, H8N10

Start (Å):
H (0.40, 0.90, 0.05); N (-0.53, 0.86, 0.17); H (-0.94, -0.11, 0.02); H (-0.51, -0.86, 0.06); N (0.48, -0.81, -0.04); N (-0.04, -1.99, -0.05); N (-0.17, -2.92, 0.09); H (-0.02, -3.90, 0.17); N (-2.16, -1.64, -0.09); N (-1.26, -1.64, -0.03); N (1.31, -1.47, -0.04); N (2.24, -1.13, 0.01); H (-1.67, -6.48, 0.01); H (-1.14, -5.66, -0.05); N (-0.78, -4.97, -0.05); H (0.81, -4.92, 0.01); H (1.23, -5.74, -0.03); N (1.60, -6.36, 0.02)

Relaxed: H3N, 2 H2N, HN and 3 N2 (nitrogen)
Energy released: 67.0 eV, ±2%

Heated to 2200 K, 1.5 ps at each temperature: H3N2, H3N, H2N and 3 N2 (nitrogen)